**Calculated bond strengths of O=C(O)N1CCNCC1 (isolated molecules, 298.15 K, machine-learned potential, ±2 kJ/mol)**

| bond | radicals formed | bond dissociation enthalpy (kJ/mol) |
| --- | --- | --- |
| C-O | O=[C]N1CCNCC1 + hydroxyl radical, [OH] | 450.7 |
| C-N | O=[C]O + C1CNCC[N]1 | 405.2 |
| O-H | [O]C(=O)N1CCNCC1 + hydrogen atom, [H] | 451.5 |
| C-H | O=C(O)N1[CH]CNCC1 + hydrogen atom, [H] | 397.7 |
| C-H | O=C(O)N1C[CH]NCC1 + hydrogen atom, [H] | 389.6 |
| N-H | O=C(O)N1CC[N]CC1 + hydrogen atom, [H] | 400.1 |